Calculated positions (nm), molecules relaxed and distorted. Atoms in the order of the SMILES, hydrogens last

CC#C[C@@H]1C[C@@H]1/C=C/[C@@H]1CO1

Relaxed:
Positions:
C1 0.3188 0.1795 -0.1308
C2 0.2232 0.1678 -0.0211
C3 0.1437 0.1576 0.0691
C4 0.0475 0.1423 0.1750
C5 0.0413 0.0131 0.2520
C6 -0.0703 0.0471 0.1568
C7 -0.0842 -0.0277 0.0311
C8 -0.2016 -0.0576 -0.0248
C9 -0.2141 -0.1339 -0.1509
C10 -0.1828 -0.2772 -0.1579
O11 -0.0932 -0.1794 -0.2111
H12 0.4211 0.1778 -0.0936
H13 0.3067 0.0970 -0.2008
H14 0.3039 0.2725 -0.1853
H15 0.0254 0.2323 0.2307
H16 0.1097 -0.0645 0.2213
H17 0.0211 0.0185 0.3578
H18 -0.1629 0.0805 0.2016
H19 0.0068 -0.0587 -0.0189
H20 -0.2944 -0.0256 0.0212
H21 -0.2866 -0.0960 -0.2222
H22 -0.2313 -0.3396 -0.2318
H23 -0.1479 -0.3262 -0.0678

32.3 kJ/mol higher:
Positions:
C1 0.3176 0.1800 -0.1342
C2 0.2263 0.1682 -0.0227
C3 0.1448 0.1561 0.0691
C4 0.0486 0.1439 0.1769
C5 0.0443 0.0158 0.2526
C6 -0.0690 0.0474 0.1556
C7 -0.0860 -0.0238 0.0332
C8 -0.2028 -0.0577 -0.0247
C9 -0.2132 -0.1329 -0.1478
C10 -0.1815 -0.2770 -0.1568
O11 -0.0917 -0.1772 -0.2081
H12 0.4201 0.1805 -0.0975
H13 0.3058 0.0982 -0.2008
H14 0.3063 0.2685 -0.1817
H15 0.0257 0.2334 0.2311
H16 0.1100 -0.0643 0.2195
H17 0.0241 0.0161 0.3570
H18 -0.1630 0.0800 0.2022
H19 0.0035 -0.0595 -0.0171
H20 -0.2929 -0.0227 0.0249
H21 -0.2876 -0.0970 -0.2230
H22 -0.2323 -0.3402 -0.2331
H23 -0.1464 -0.3252 -0.0677

CC(=O)CC[C@@H](C=O)C1CC1

Relaxed:
Positions:
C1 -0.0837 0.1528 0.3290
C2 -0.0624 0.0572 0.2145
O3 -0.1547 -0.0035 0.1645
C4 0.0802 0.0408 0.1669
C5 0.0948 -0.0529 0.0480
C6 0.0362 0.0026 -0.0811
C7 0.1160 0.1176 -0.1372
O8 0.2185 0.1608 -0.0899
C9 0.0236 -0.1033 -0.1883
C10 -0.0971 -0.1924 -0.1863
C11 -0.0820 -0.0890 -0.2944
H12 -0.0470 0.2519 0.3022
H13 -0.1891 0.1578 0.3542
H14 -0.0264 0.1199 0.4158
H15 0.1380 0.0038 0.2522
H16 0.1215 0.1394 0.1448
H17 0.2006 -0.0744 0.0324
H18 0.0444 -0.1470 0.0702
H19 -0.0648 0.0407 -0.0624
H20 0.0749 0.1611 -0.2302
H21 0.1170 -0.1489 -0.2188
H22 -0.0841 -0.2960 -0.2136
H23 -0.1697 -0.1739 -0.1086
H24 -0.1459 -0.0021 -0.2898
H25 -0.0588 -0.1229 -0.3943

25.7 kJ/mol higher:
Positions:
C1 -0.0851 0.1533 0.3290
C2 -0.0606 0.0578 0.2121
O3 -0.1525 -0.0070 0.1648
C4 0.0823 0.0405 0.1677
C5 0.0912 -0.0522 0.0483
C6 0.0355 0.0023 -0.0817
C7 0.1134 0.1166 -0.1386
O8 0.2169 0.1618 -0.0904
C9 0.0205 -0.1034 -0.1872
C10 -0.0956 -0.1937 -0.1840
C11 -0.0824 -0.0910 -0.2973
H12 -0.0495 0.2511 0.3043
H13 -0.1904 0.1570 0.3540
H14 -0.0289 0.1223 0.4155
H15 0.1391 0.0053 0.2541
H16 0.1235 0.1409 0.1426
H17 0.2013 -0.0713 0.0337
H18 0.0446 -0.1476 0.0699
H19 -0.0660 0.0390 -0.0631
H20 0.0731 0.1629 -0.2294
H21 0.1168 -0.1506 -0.2183
H22 -0.0824 -0.2973 -0.2138
H23 -0.1717 -0.1746 -0.1047
H24 -0.1478 -0.0016 -0.2884
H25 -0.0564 -0.1219 -0.3913

CC(C)/C=C\[C@@H](O)C=O

Relaxed:
Positions:
C1 0.1457 -0.1679 -0.1294
C2 0.0546 -0.1070 -0.0230
C3 -0.0109 -0.2172 0.0602
C4 -0.0504 -0.0221 -0.0883
C5 -0.0790 0.1062 -0.0646
C6 -0.0131 0.1957 0.0366
O7 0.0029 0.3256 -0.0137
C8 -0.0983 0.1984 0.1617
O9 -0.1450 0.3010 0.2047
H10 0.2213 -0.2315 -0.0835
H11 0.1960 -0.0906 -0.1874
H12 0.0874 -0.2293 -0.1982
H13 0.1155 -0.0455 0.0436
H14 0.0648 -0.2813 0.1054
H15 -0.0745 -0.2796 -0.0028
H16 -0.0730 -0.1757 0.1396
H17 -0.1090 -0.0731 -0.1643
H18 -0.1583 0.1545 -0.1204
H19 0.0840 0.1544 0.0660
H20 -0.0445 0.3838 0.0472
H21 -0.1165 0.1013 0.2104

452.8 kJ/mol higher:
Positions:
C1 0.1439 -0.1613 -0.1196
C2 0.0470 -0.1097 -0.0230
C3 -0.0198 -0.2157 0.0593
C4 -0.0647 -0.0129 -0.0768
C5 -0.0899 0.0969 -0.0656
C6 -0.0171 0.1849 0.0358
O7 -0.0009 0.3256 -0.0042
C8 -0.1087 0.2053 0.1693
O9 -0.1437 0.3181 0.2073
H10 0.2219 -0.2307 -0.0760
H11 0.1938 -0.0960 -0.1942
H12 0.0806 -0.2327 -0.1891
H13 0.1103 -0.0399 0.0431
H14 0.0552 -0.2770 0.0939
H15 -0.0784 -0.2739 -0.0030
H16 -0.0619 -0.1752 0.1451
H17 -0.1196 -0.0721 -0.1720
H18 -0.1473 0.1571 -0.1170
H19 0.0914 0.1489 0.0545
H20 -0.0449 0.3639 0.0573
H21 -0.1275 0.1022 0.1937

O=NOc1ccco1

Relaxed:
Positions:
O1 0.0358 -0.0116 0.3715
N2 -0.0111 -0.0114 0.2669
O3 0.1002 0.0029 0.1603
C4 0.0448 0.0016 0.0384
C5 -0.0005 0.1005 -0.0425
C6 -0.0456 0.0348 -0.1615
C7 -0.0244 -0.0977 -0.1421
O8 0.0307 -0.1202 -0.0196
H9 -0.0002 0.2056 -0.0199
H10 -0.0879 0.0802 -0.2492
H11 -0.0418 -0.1848 -0.2023

460.1 kJ/mol higher:
Positions:
O1 0.0311 -0.0100 0.3708
N2 -0.0207 -0.0131 0.2617
O3 0.0913 -0.0025 0.1560
C4 0.0381 0.0129 0.0243
C5 0.0030 0.0988 -0.0465
C6 -0.0649 0.0549 -0.1478
C7 -0.0307 -0.1048 -0.1392
O8 0.0408 -0.1235 -0.0181
H9 -0.0108 0.2208 -0.0272
H10 -0.0943 0.0701 -0.2439
H11 -0.0521 -0.1938 -0.1950

C/C=C/ON=O

Relaxed:
Positions:
C1 -0.1481 0.0767 0.0926
C2 -0.0658 -0.0310 0.0295
C3 0.0510 -0.0071 -0.0285
O4 0.1239 -0.1098 -0.0851
N5 0.2456 -0.0573 -0.1418
O6 0.3085 -0.1427 -0.1900
H7 -0.1644 0.0562 0.1984
H8 -0.0992 0.1736 0.0840
H9 -0.2461 0.0838 0.0455
H10 -0.1029 -0.1327 0.0313
H11 0.0975 0.0904 -0.0362

40.9 kJ/mol higher:
Positions:
C1 -0.1481 0.0767 0.0926
C2 -0.0658 -0.0310 0.0295
C3 0.0510 -0.0071 -0.0285
O4 0.1239 -0.1098 -0.0851
N5 0.2456 -0.0573 -0.1418
O6 0.3148 -0.1514 -0.1948
H7 -0.1644 0.0562 0.1984
H8 -0.0992 0.1736 0.0840
H9 -0.2461 0.0838 0.0455
H10 -0.1029 -0.1327 0.0313
H11 0.0975 0.0904 -0.0362

F[C@@H]1C=C(S)C1

494.1 kJ/mol higher:
Positions:
F1 0.1500 -0.0287 -0.2008
C2 0.0624 0.0229 -0.1115
C3 0.1118 -0.0015 0.0595
C4 -0.0348 -0.0078 0.0483
S5 -0.1479 -0.0536 0.2147
C6 -0.0852 -0.0011 -0.0771
H7 0.1058 0.1304 -0.1370
H8 0.1851 -0.0182 0.1167
H9 -0.0392 -0.0538 0.3051
H10 -0.1031 -0.0793 -0.1259
H11 -0.1417 0.0993 -0.0909

Relaxed:
Positions:
F1 0.1234 -0.0616 -0.1933
C2 0.0710 0.0269 -0.1006
C3 0.0931 -0.0087 0.0435
C4 -0.0389 -0.0157 0.0682
S5 -0.1417 -0.0368 0.2063
C6 -0.0811 0.0096 -0.0751
H7 0.1016 0.1268 -0.1311
H8 0.1817 -0.0178 0.1042
H9 -0.0436 -0.0426 0.2971
H10 -0.1219 -0.0773 -0.1264
H11 -0.1436 0.0970 -0.0928

C/C(=C/OC(F)(F)F)c1ccco1

40.4 kJ/mol higher:
Positions:
C1 -0.2222 -0.0247 -0.0836
C2 -0.0810 0.0016 -0.0459
C3 -0.0097 0.0853 -0.1163
O4 0.1214 0.1140 -0.0843
C5 0.1864 0.2054 -0.1668
F6 0.3087 0.2178 -0.1246
F7 0.1256 0.3252 -0.1580
F8 0.1864 0.1638 -0.2932
C9 -0.0260 -0.0654 0.0744
C10 0.0936 -0.0716 0.1361
C11 0.0746 -0.1580 0.2416
C12 -0.0491 -0.2039 0.2378
O13 -0.1181 -0.1490 0.1362
H14 -0.2407 -0.1306 -0.1024
H15 -0.2499 0.0343 -0.1702
H16 -0.2945 0.0017 -0.0044
H17 -0.0489 0.1381 -0.2044
H18 0.1843 -0.0174 0.1043
H19 0.1563 -0.1890 0.3172
H20 -0.1048 -0.2718 0.3034

Relaxed:
Positions:
C1 -0.2231 -0.0247 -0.0825
C2 -0.0804 0.0023 -0.0445
C3 -0.0086 0.0872 -0.1183
O4 0.1238 0.1140 -0.0863
C5 0.1855 0.2042 -0.1649
F6 0.3092 0.2180 -0.1214
F7 0.1256 0.3233 -0.1618
F8 0.1892 0.1659 -0.2926
C9 -0.0272 -0.0667 0.0716
C10 0.0935 -0.0708 0.1356
C11 0.0781 -0.1611 0.2449
C12 -0.0499 -0.2054 0.2398
O13 -0.1157 -0.1493 0.1354
H14 -0.2383 -0.1307 -0.1020
H15 -0.2503 0.0315 -0.1716
H16 -0.2905 0.0031 -0.0016
H17 -0.0477 0.1383 -0.2049
H18 0.1815 -0.0162 0.1076
H19 0.1524 -0.1893 0.3174
H20 -0.1069 -0.2735 0.3002

COCNC(=S)NS

84.5 kJ/mol higher:
Positions:
C1 -0.0388 -0.0444 -0.2249
O2 -0.1538 -0.0522 -0.1298
C3 -0.1196 -0.1057 -0.0060
N4 -0.0493 -0.0064 0.0676
C5 0.0898 -0.0132 0.0962
S6 0.1869 -0.1375 0.0511
N7 0.1328 0.0945 0.1789
S8 0.0423 0.2338 0.2334
H9 0.0359 0.0259 -0.1798
H10 0.0070 -0.1345 -0.2319
H11 -0.0763 0.0038 -0.3171
H12 -0.2133 -0.1226 0.0355
H13 -0.0539 -0.1896 -0.0210
H14 -0.1013 0.0665 0.1132
H15 0.2309 0.0754 0.1889
H16 0.0634 0.3065 0.1285

Relaxed:
Positions:
C1 -0.0390 -0.0381 -0.2207
O2 -0.1514 -0.0488 -0.1349
C3 -0.1189 -0.1012 -0.0095
N4 -0.0460 -0.0072 0.0724
C5 0.0846 -0.0156 0.1022
S6 0.1881 -0.1373 0.0568
N7 0.1344 0.0880 0.1781
S8 0.0495 0.2222 0.2333
H9 0.0364 0.0293 -0.1796
H10 0.0070 -0.1358 -0.2366
H11 -0.0754 0.0014 -0.3150
H12 -0.2136 -0.1233 0.0390
H13 -0.0578 -0.1910 -0.0174
H14 -0.0957 0.0739 0.1065
H15 0.2327 0.0802 0.1983
H16 0.0650 0.3033 0.1270